Tautomeric equilibria, calculated (gas phase, 298.15 K, ±2 kJ/mol)

tautomer A	tautomer B	ΔH (A to B) (kJ/mol)	ΔG (A to B) (kJ/mol)	B at equilibrium (%)
CCc1nnn[nH]1	CCc1nn[nH]n1	-6.5	-6.1	92
C#Cc1cc(CN)cc(C(N)=O)c1	C#Cc1cc(CN)cc(C(=N)O)c1	47.7	49.1	<1
C=COC([SiH3])C=COC(C)=O	C=COC([SiH3])C=COC(=C)O	107.5	109.9	<1